Electron affinities of radicals (computed, isolated molecules, 298.15 K, machine-learned potential, ±0.5 kcal/mol)

| radical | anion | electron affinity (kcal/mol) |
| --- | --- | --- |
| CC(=O)[CH]C(C)CC1CC1 | CC(=O)[CH-]C(C)CC1CC1 | 41.5 |
| CC(=O)CC(C)[CH]C(N)=O | CC(=O)CC(C)[CH-]C(N)=O | 41.6 |
| [CH2]C(=O)CC(C)CC1CC1 | [CH2-]C(=O)CC(C)CC1CC1 | 45.3 |
| CC(=O)[CH]C(C)CC(C)=O | CC(=O)[CH-]C(C)CC(C)=O | 47.9 |
| [CH2]C(=O)CC(C)CC(C)=O | [CH2-]C(=O)CC(C)CC(C)=O | 49.3 |
| CC(=O)[CH]C(C)CC(N)=O | CC(=O)[CH-]C(C)CC(N)=O | 55.5 |
| [CH2]C(=O)CC(C)CC(N)=O | [CH2-]C(=O)CC(C)CC(N)=O | 59.2 |
| CC(=O)CC(C)CC([NH])=O | CC(=O)CC(C)CC([NH-])=O | 69.7 |